Bonds broken and formed (calculated, gas phase, 298.15 K, bond dissociation enthalpies in kcal/mol, from a machine-learned potential, ±0.6 kcal/mol)

CC(=O)Nc1ccnc(NC(C)=O)c1 + ammonia, N -> acetamide, CC(N)=O + CC(=O)Nc1cc(N)ccn1
Broken: C-N in CC(=O)Nc1ccnc(NC(C)=O)c1 87.8, N-H in ammonia, N 107.2
Formed: C-N in acetamide, CC(N)=O 98.0, N-H in CC(=O)Nc1cc(N)ccn1 96.8
ΔH = 195.0 - 194.8 = 0.2 kcal/mol